Effects of one substituent, calculated (gas phase, 298.15 K, ±3 kJ/mol)

Addition of hydrogen cyanide to the carbonyl group with C#N:

substituent: molecule | product | reaction enthalpy (kJ/mol)
aminomethyl: N#CCC(=O)CCN | N#CCC(O)(C#N)CCN | -62
amino: N#CCC(=O)CN | N#CCC(O)(C#N)CN | -60
methoxycarbonyl: COC(=O)CC(=O)CC#N | COC(=O)CC(O)(C#N)CC#N | -54
methoxy: COCC(=O)CC#N | COCC(O)(C#N)CC#N | -53
mercapto: N#CCC(=O)CS | N#CCC(O)(C#N)CS | -53
trifluoromethoxy: N#CCC(=O)COC(F)(F)F | N#CCC(O)(C#N)COC(F)(F)F | -50
ethynyl: C#CCC(=O)CC#N | C#CCC(O)(C#N)CC#N | -49
bromo: N#CCC(=O)CBr | N#CCC(O)(C#N)CBr | -49
methylthio: CSCC(=O)CC#N | CSCC(O)(C#N)CC#N | -48
hydroxy: N#CCC(=O)CO | N#CCC(O)(C#N)CO | -47
trifluoromethyl: N#CCC(=O)CC(F)(F)F | N#CCC(O)(C#N)CC(F)(F)F | -41
tert-butyl: CC(C)(C)CC(=O)CC#N | CC(C)(C)CC(O)(C#N)CC#N | -34

Bond dissociation enthalpy:

substituent: molecule | product | bond dissociation enthalpy (kJ/mol)
vinyl: C=CC(O)COC | C=C[C](O)COC + [H] | 338
4-nitrophenyl: COCC(O)c1ccc([N+](=O)[O-])cc1 | COC[C](O)c1ccc([N+](=O)[O-])cc1 + [H] | 342
2-furyl: COCC(O)c1ccco1 | COC[C](O)c1ccco1 + [H] | 345
propynyl: CC#CC(O)COC | CC#C[C](O)COC + [H] | 351
trimethylsilyl: COCC(O)[Si](C)(C)C | COC[C](O)[Si](C)(C)C + [H] | 371
mercapto: COCC(O)S | COC[C](O)S + [H] | 386
aminomethyl: COCC(O)CN | COC[C](O)CN + [H] | 391
methyl: COCC(C)O | COC[C](C)O + [H] | 394
H: COCCO | COC[CH]O + [H] | 398
propargyl: C#CCC(O)COC | C#CC[C](O)COC + [H] | 399
cyanomethyl: COCC(O)CC#N | COC[C](O)CC#N + [H] | 400

Deprotonation enthalpy:

substituent: molecule | product | deprotonation enthalpy (kJ/mol)
trifluoromethyl: NC(C(=O)OCc1ccccc1)C(F)(F)F | [NH-]C(C(=O)OCc1ccccc1)C(F)(F)F | 1546
acetamido: CC(=O)NC(N)C(=O)OCc1ccccc1 | CC(=O)NC([NH-])C(=O)OCc1ccccc1 | 1548
hydroxy: NC(O)C(=O)OCc1ccccc1 | [NH-]C(O)C(=O)OCc1ccccc1 | 1555
hydroxymethyl: NC(CO)C(=O)OCc1ccccc1 | [NH-]C(CO)C(=O)OCc1ccccc1 | 1556
formyl: NC(C=O)C(=O)OCc1ccccc1 | [NH-]C(C=O)C(=O)OCc1ccccc1 | 1558
ethynyl: C#CC(N)C(=O)OCc1ccccc1 | C#CC([NH-])C(=O)OCc1ccccc1 | 1573
aminomethyl: NCC(N)C(=O)OCc1ccccc1 | [NH-]C(CN)C(=O)OCc1ccccc1 | 1577
cyclopropyl: NC(C(=O)OCc1ccccc1)C1CC1 | [NH-]C(C(=O)OCc1ccccc1)C1CC1 | 1593
isopropyl: CC(C)C(N)C(=O)OCc1ccccc1 | CC(C)C([NH-])C(=O)OCc1ccccc1 | 1597
phenyl: NC(C(=O)OCc1ccccc1)c1ccccc1 | [NH-]C(C(=O)OCc1ccccc1)c1ccccc1 | 1598
methyl: CC(N)C(=O)OCc1ccccc1 | CC([NH-])C(=O)OCc1ccccc1 | 1600
H: NCC(=O)OCc1ccccc1 | [NH-]CC(=O)OCc1ccccc1 | 1611